# Geometry of CC(C)(C)c1cc(F)oc1C(F)(F)F, C9H10F4O (computed, gas phase, Å, at the energy minimum)

24
C9H10F4O
C 1.863 -0.393 0.130
C 0.663 0.482 0.504
C 0.698 0.711 2.016
C 0.761 1.844 -0.192
C -0.638 -0.198 0.126
C -1.773 -0.344 1.003
C -2.697 -1.010 0.281
F -3.908 -1.411 0.570
O -2.291 -1.301 -0.951
C -1.018 -0.789 -1.044
C -0.369 -1.086 -2.352
F -1.278 -1.228 -3.314
F 0.348 -2.220 -2.321
F 0.468 -0.112 -2.723
H 2.781 0.093 0.463
H 1.942 -0.549 -0.942
H 1.797 -1.366 0.616
H -0.090 1.393 2.336
H 1.654 1.158 2.289
H 0.594 -0.225 2.563
H 1.677 2.348 0.119
H 0.777 1.739 -1.274
H -0.085 2.475 0.080
H -1.877 -0.009 2.017

Rotational constants (GHz): 0.733, 0.700, 0.417